## Conformers of C=CC/C=C(\C)C(=O)OC, computed (gas phase, atoms numbered as in the SMILES, hydrogens last, machine-learned potential, ±0.1 kcal/mol)

conformer: shape | relative energy (kcal/mol)
1: C1-C2-C3-C4 10°; C2-C3-C4-C5 -104°; C4-C5-C7-O8 178°; C5-C7-O9-C10 180° | 0.00
2: C1-C2-C3-C4 -116°; C2-C3-C4-C5 -109°; C4-C5-C7-O8 -179°; C5-C7-O9-C10 -180° | 0.13
3: C1-C2-C3-C4 -9°; C2-C3-C4-C5 107°; C4-C5-C7-O8 3°; C5-C7-O9-C10 180° | 0.19
4: C1-C2-C3-C4 116°; C2-C3-C4-C5 110°; C4-C5-C7-O8 0°; C5-C7-O9-C10 180° | 0.37
5: C1-C2-C3-C4 -123°; C2-C3-C4-C5 106°; C4-C5-C7-O8 180°; C5-C7-O9-C10 -180° | 0.43